## Geometry and vibrations (computed, gas phase, Å, at the energy minimum)

### Sc1cocc1C1CC1, C7H8OS

17
Sc1cocc1C1CC1 C7H8OS
S -2.4213 0.5372 -1.5206
C -1.5798 2.0595 0.6386
H 1.6786 -0.0676 -1.3814
H -1.4288 0.4564 -2.4161
H -0.5516 -1.8519 -0.2313
C 1.2957 -1.0396 -1.1088
H -2.2498 2.8977 0.5921
H 1.7277 -2.5778 0.4380
H 0.7919 0.7335 2.2740
C 1.5674 -1.5218 0.2883
H 1.2706 -1.7694 -1.9033
C 0.1854 -1.0737 -0.0862
C -1.4218 0.9646 -0.1466
O -0.6990 2.0372 1.6688
C -0.3521 0.1931 0.4373
H 2.1474 -0.8781 0.9316
C 0.0396 0.9006 1.5255

Harmonic vibrations (cm^-1): 44, 124, 144, 165, 218, 260, 390, 433, 511, 610, 623, 671, 769, 798, 812, 836, 884, 911, 936, 959, 1052, 1059, 1075, 1083, 1123, 1134, 1188, 1204, 1220, 1243, 1282, 1351, 1432, 1472, 1514, 1568, 1642, 2686, 3146, 3154, 3165, 3235, 3248, 3282, 3288
Zero-point energy: 82.8 kcal/mol
Entropy at 298.15 K (vibrations below 60 cm^-1 counted as 60): 386.3 J/(mol K)
Rotational constants (GHz): 1.864, 1.246, 0.788

### O=C(O)c1cc(Cc2cnc[nH]2)c(Cl)cc1OC1CCCC1, C16H17ClN2O3

39
O=C(O)c1cc(Cc2cnc[nH]2)c(Cl)cc1OC1CCCC1 C16H17ClN2O3
C -0.0806 1.9279 2.1520
C 1.6235 1.2112 0.5346
H -4.7308 1.4551 -1.5422
C -0.5467 0.2171 0.2665
H -0.7030 -1.1462 -1.4014
C 0.3072 1.0893 0.9639
H -4.5926 -1.6643 0.5643
C -4.5940 0.4739 -1.0938
C 5.4787 -0.1706 0.6348
O -1.8255 0.0923 0.7155
H -3.1508 -0.7997 -2.1500
N 4.4141 -1.6661 -0.5309
H -2.4695 0.7090 -1.5750
C -0.0689 -0.4854 -0.8339
C 3.5869 0.6843 -0.9509
C 5.3539 -2.2637 0.2506
H -2.2969 -1.7259 -0.1216
H 5.5076 -3.3287 0.2520
C -4.7675 0.4795 0.4263
C 2.1393 0.5197 -0.5578
H 5.8342 0.7427 1.0796
C -4.0159 -0.7810 0.8456
C 1.2560 -0.3248 -1.2215
O -1.3325 1.8140 2.6110
H -3.7858 -0.8498 1.9069
H -1.8123 1.1696 2.0673
C 4.4847 -0.3117 -0.2943
H 3.6847 0.6297 -2.0359
H 2.2597 1.8843 1.0940
C -2.7547 -0.7441 -0.0032
H -4.2932 1.3600 0.8626
O 0.7001 2.6782 2.6732
H -5.8105 0.4751 0.7349
H 3.9183 1.6757 -0.6464
N 6.0186 -1.3935 0.9685
H 3.7864 -2.1173 -1.1727
Cl 1.7846 -1.2376 -2.6047
H -5.3321 -0.1944 -1.5384
C -3.1747 -0.0837 -1.3296

Harmonic vibrations (cm^-1): 20, 30, 37, 47, 54, 64, 70, 92, 108, 161, 180, 197, 218, 231, 250, 291, 320, 338, 364, 377, 424, 447, 468, 528, 538, 561, 580, 621, 624, 654, 679, 683, 689, 703, 714, 750, 782, 795, 815, 828, 830, 851, 858, 872, 880, 918, 924, 930, 931, 958, 963, 980, 1018, 1021, 1029, 1060, 1114, 1116, 1125, 1140, 1172, 1202, 1205, 1214, 1246, 1254, 1260, 1261, 1278, 1280, 1285, 1314, 1322, 1326, 1346, 1352, 1353, 1369, 1388, 1391, 1425, 1448, 1453, 1484, 1484, 1487, 1501, 1515, 1518, 1521, 1608, 1621, 1653, 1816, 3051, 3054, 3056, 3058, 3064, 3078, 3107, 3111, 3116, 3120, 3126, 3196, 3236, 3254, 3261, 3634, 3649
Zero-point energy: 196.4 kcal/mol
Entropy at 298.15 K (vibrations below 60 cm^-1 counted as 60): 611.0 J/(mol K)
Rotational constants (GHz): 0.458, 0.142, 0.119

### O=C1OC[C@H]([C@H]2CO2)[C@H]1CCO, C8H12O4

24
O=C1OC[C@H]([C@H]2CO2)[C@H]1CCO C8H12O4
H -0.9984 2.8119 -0.4081
C 0.2367 -1.0488 -2.1149
H 0.0418 -2.7036 -0.7893
C 1.2765 0.7444 1.6740
O 2.2803 -0.2559 1.4367
H -0.2459 -1.4317 1.3215
O -0.2664 0.2568 -2.3660
H -1.3440 -1.6234 -0.7938
H 1.7615 1.7147 1.6271
C -1.1248 1.0575 0.9076
O -2.0783 0.9989 -0.1654
H -1.1053 0.3581 -1.9038
H 1.3257 -0.9768 -2.1170
C -1.6318 2.2828 0.2925
O 2.3954 -2.2311 0.3865
H 0.8608 0.5937 2.6734
C 0.2334 0.5195 0.5861
C 1.7511 -1.2816 0.7199
H -1.5436 0.7545 1.8632
C 0.2812 -1.0023 0.4592
H -0.0470 -1.7158 -2.9326
H -2.3886 2.8669 0.7976
H 0.5818 0.9641 -0.3459
C -0.2521 -1.6528 -0.8086

Harmonic vibrations (cm^-1): 58, 89, 102, 147, 153, 179, 208, 240, 296, 358, 398, 415, 451, 503, 567, 593, 662, 720, 815, 844, 848, 883, 926, 946, 978, 1040, 1063, 1075, 1082, 1107, 1120, 1156, 1164, 1168, 1184, 1195, 1214, 1242, 1269, 1289, 1310, 1326, 1342, 1381, 1382, 1398, 1409, 1450, 1477, 1482, 1528, 1533, 1534, 1852, 2995, 3026, 3037, 3042, 3075, 3089, 3093, 3118, 3122, 3137, 3219, 3766
Zero-point energy: 125.6 kcal/mol
Entropy at 298.15 K (vibrations below 60 cm^-1 counted as 60): 437.7 J/(mol K)
Rotational constants (GHz): 1.297, 0.827, 0.585

### COC[C@H]1CC[C@H]1C1CCC1, C10H18O

29
COC[C@H]1CC[C@H]1C1CCC1 C10H18O
C -0.2419 -0.5903 -1.5260
H -1.9108 2.9964 -2.1854
C 1.0044 -2.1911 -0.8093
H 0.3245 1.4294 -1.0443
H 1.2988 0.9351 3.1335
H -1.3493 0.2498 1.7383
H 1.1980 -1.5572 -2.9792
H 1.4554 0.1295 0.5391
H -0.3347 1.6527 1.3747
H 1.9282 -0.4609 -1.7958
C 1.1189 -1.1718 -1.9651
H -0.9248 -1.7549 0.2707
C -0.3228 0.6140 1.6994
H -2.9484 2.7805 -0.7575
H 0.2279 -1.8646 2.4912
H 1.9362 -1.3855 2.4458
H -1.0533 -1.0897 -2.0573
C 0.5704 -0.3853 0.9255
C -0.0409 -1.2632 -0.1387
H 0.5620 -3.1271 -1.1463
H -0.0963 0.1671 3.9102
C 0.9159 -1.0439 2.2832
C -1.9560 2.6063 -1.1634
O -1.7250 1.2192 -1.1369
H -1.2196 3.1417 -0.5545
C -0.4404 0.8964 -1.6247
C 0.4606 0.2568 2.9803
H -0.3419 1.2200 -2.6705
H 1.9051 -2.4095 -0.2370

Harmonic vibrations (cm^-1): 65, 78, 104, 120, 130, 158, 192, 225, 258, 326, 355, 410, 430, 524, 629, 670, 766, 781, 795, 899, 905, 919, 938, 948, 959, 969, 976, 995, 1018, 1037, 1071, 1112, 1119, 1152, 1179, 1182, 1199, 1205, 1221, 1230, 1241, 1248, 1256, 1262, 1263, 1270, 1276, 1281, 1290, 1299, 1320, 1364, 1417, 1433, 1479, 1480, 1486, 1489, 1499, 1506, 1510, 1515, 1525, 2964, 2988, 2997, 3025, 3040, 3050, 3055, 3056, 3060, 3063, 3064, 3070, 3108, 3110, 3114, 3124, 3129, 3136
Zero-point energy: 166.0 kcal/mol
Entropy at 298.15 K (vibrations below 60 cm^-1 counted as 60): 443.6 J/(mol K)
Rotational constants (GHz): 1.270, 0.923, 0.580

### CSCC(=O)OCO, C4H8O3S

16
CSCC(=O)OCO C4H8O3S
H 0.1433 0.6081 2.1219
H -1.5070 -2.5031 -0.5229
H 0.9513 -2.7017 -1.8174
S 1.2962 1.8906 0.4435
H -0.2965 -1.4265 -2.0330
O -1.1632 -0.4146 0.1017
O 0.8252 -1.3703 -0.3194
C 0.0268 -0.5028 0.3111
H -0.1182 3.6429 -0.2289
C -0.3045 2.7002 0.2798
C 0.7786 0.3682 1.2727
H -0.7333 2.8992 1.2594
H -0.9892 2.0967 -0.3093
H 1.6867 -0.1265 1.6058
C 0.1595 -2.1356 -1.3432
O -0.7556 -3.0250 -0.8218

Harmonic vibrations (cm^-1): 47, 78, 87, 163, 176, 185, 264, 306, 397, 515, 571, 625, 724, 760, 818, 848, 910, 986, 1003, 1021, 1076, 1134, 1165, 1250, 1307, 1332, 1363, 1421, 1455, 1467, 1473, 1493, 1522, 1765, 3050, 3075, 3085, 3142, 3155, 3158, 3181, 3801
Zero-point energy: 79.1 kcal/mol
Entropy at 298.15 K (vibrations below 60 cm^-1 counted as 60): 402.6 J/(mol K)
Rotational constants (GHz): 4.153, 0.868, 0.806

### C=CN1CCCC1=O, C6H9NO

17
C=CN1CCCC1=O C6H9NO
H 0.0532 2.8427 -0.3357
H 2.0947 0.7362 -1.3160
H -1.1166 -2.2839 -0.5781
H -1.5835 0.7339 -0.2395
O 1.6374 -1.6443 -1.0201
H -2.1910 -1.0739 1.2433
H 1.6112 3.1364 -1.2879
C 0.9373 2.4443 -0.8104
C -1.1216 -0.9197 1.1281
H -0.6660 -0.9478 2.1165
C -0.8037 0.4235 0.4617
H -0.6595 1.2250 1.1851
H -0.0765 -2.8296 0.7339
C -0.4525 -1.9495 0.2209
N 0.4333 0.1559 -0.2454
C 1.2176 1.1384 -0.8301
C 0.6863 -1.1875 -0.4262

Harmonic vibrations (cm^-1): 120, 152, 166, 219, 243, 391, 542, 569, 613, 658, 712, 758, 857, 863, 910, 948, 1018, 1026, 1048, 1068, 1102, 1195, 1231, 1257, 1299, 1308, 1323, 1349, 1376, 1421, 1469, 1477, 1508, 1538, 1689, 1783, 3023, 3061, 3073, 3090, 3131, 3143, 3172, 3213, 3267
Zero-point energy: 90.6 kcal/mol
Entropy at 298.15 K (vibrations below 60 cm^-1 counted as 60): 354.7 J/(mol K)
Rotational constants (GHz): 3.312, 1.923, 1.254